Bonds broken and formed (calculated, isolated molecules, 298.15 K, bond dissociation enthalpies in kJ/mol, machine-learned potential, ±2 kJ/mol):

CSC(=O)CC(F)(F)F + OO → OC(F)(F)F + CSC(=O)CO
Broken: C-C in CSC(=O)CC(F)(F)F 383.6, O-O in OO 209.5
Formed: C-O in OC(F)(F)F 479.6, C-O in CSC(=O)CO 373.4
ΔH = 593.1 - 853.0 = -259.9 kJ/mol

O=C(O)CC(=O)NCS + [H][H] → O=CNCS + CC(=O)O
Broken: C-C in O=C(O)CC(=O)NCS 357.3, H-H in [H][H] 435.4
Formed: C-H in O=CNCS 397.5, C-H in CC(=O)O 412.6
ΔH = 792.7 - 810.1 = -17.4 kJ/mol